# Calculated electron affinities of radicals (gas phase, 298.15 K, from a machine-learned potential, ±0.5 kcal/mol)

radical,anion,electron affinity (kcal/mol)
Cc1ncc(C([O])=O)cn1,Cc1ncc(C(=O)[O-])cn1,92.6
COC(=S)C[CH]C#N,COC(=S)C[CH-]C#N,44.5
C=Cc1cnc(C([O])=O)nc1,C=Cc1cnc(C(=O)[O-])nc1,84.3
COC(=O)[CH]C(=O)OC(=O)C[SiH3],COC(=O)[CH-]C(=O)OC(=O)C[SiH3],74.1
COC(=O)CC(=O)OC(=O)[CH][SiH3],COC(=O)CC(=O)OC(=O)[CH-][SiH3],69.5
[CH2]C(=O)OCC(C)(C)C(C)C,[CH2-]C(=O)OCC(C)(C)C(C)C,43.4
[C]#Cc1cccc(OCOC)c1,[C-]#Cc1cccc(OCOC)c1,73.2
CSC1c2c(ncn2C=C([O])C#Cc2conn2)CCC1F,CSC1c2c(ncn2C=C([O-])C#Cc2conn2)CCC1F,66.0
C[N]c1nnc(Sc2cnc(CCO)s2)s1,C[N-]c1nnc(Sc2cnc(CCO)s2)s1,63.3
CNc1nnc(Sc2cnc(CC[O])s2)s1,CNc1nnc(Sc2cnc(CC[O-])s2)s1,67.3